# Conformers, computed (gas phase, atoms numbered as in the SMILES, hydrogens last, ±0.4 kJ/mol)

## Cc1ccc(C[P@@H]c2ccccc2)cc1

{"conformer": "1", "shape": "C4-C5-C6-P7 96°; C5-C6-P7-C8 -49°; C6-P7-C8-C9 84°", "relative_energy_kj_per_mol": 0.0}
{"conformer": "2", "shape": "C4-C5-C6-P7 91°; C5-C6-P7-C8 -51°; C6-P7-C8-C9 88°", "relative_energy_kj_per_mol": 0.3}
{"conformer": "3", "shape": "C4-C5-C6-P7 82°; C5-C6-P7-C8 69°; C6-P7-C8-C9 -98°", "relative_energy_kj_per_mol": 2.8}
{"conformer": "4", "shape": "C4-C5-C6-P7 79°; C5-C6-P7-C8 68°; C6-P7-C8-C9 80°", "relative_energy_kj_per_mol": 2.8}
{"conformer": "5", "shape": "C4-C5-C6-P7 -96°; C5-C6-P7-C8 70°; C6-P7-C8-C9 -100°", "relative_energy_kj_per_mol": 2.8}

## N/C=C/[C@@H](C=O)c1ccc(N)cc1

{"conformer": "1", "shape": "H14-N1-C2-C3 -147°; C2-C3-C4-C5 -138°; C3-C4-C5-O6 2°; C3-C4-C7-C8 108°; C9-C10-N11-H22 -156°", "relative_energy_kj_per_mol": 0.0}
{"conformer": "2", "shape": "H14-N1-C2-C3 18°; C2-C3-C4-C5 28°; C3-C4-C5-O6 -114°; C3-C4-C7-C8 144°; C9-C10-N11-H22 157°", "relative_energy_kj_per_mol": 2.4}
{"conformer": "3", "shape": "H14-N1-C2-C3 -19°; C2-C3-C4-C5 -129°; C3-C4-C5-O6 -105°; C3-C4-C7-C8 -63°; C9-C10-N11-H22 -27°", "relative_energy_kj_per_mol": 2.9}
{"conformer": "4", "shape": "H14-N1-C2-C3 18°; C2-C3-C4-C5 123°; C3-C4-C5-O6 9°; C3-C4-C7-C8 107°; C9-C10-N11-H22 -27°", "relative_energy_kj_per_mol": 3.0}
{"conformer": "5", "shape": "H14-N1-C2-C3 -147°; C2-C3-C4-C5 121°; C3-C4-C5-O6 12°; C3-C4-C7-C8 -69°; C9-C10-N11-H22 27°", "relative_energy_kj_per_mol": 3.9}

## C[C@@H](c1nnn[nH]1)[C@H]1CCCO[C@@H]1CNc1ncccn1

{"conformer": "1", "shape": "C1-C2-C3-N4 -113°; C1-C2-C8-C9 157°; O12-C13-C14-N15 61°; C13-C14-N15-C16 80°; C14-N15-C16-N17 -172°; C2 on C8 equatorial; C14 on C13 equatorial; hydrogen bond N7-H···N21 1.84 Å", "relative_energy_kj_per_mol": 0.0}
{"conformer": "2", "shape": "C1-C2-C3-N4 30°; C1-C2-C8-C9 -53°; O12-C13-C14-N15 -62°; C13-C14-N15-C16 -104°; C14-N15-C16-N17 -15°; C2 on C8 equatorial; C14 on C13 equatorial", "relative_energy_kj_per_mol": 12.1}
{"conformer": "3", "shape": "C1-C2-C3-N4 45°; C1-C2-C8-C9 41°; O12-C13-C14-N15 74°; C13-C14-N15-C16 79°; C14-N15-C16-N17 -167°; C2 on C8 equatorial; C14 on C13 equatorial; hydrogen bond N7-H···N21 1.92 Å", "relative_energy_kj_per_mol": 16.9}
{"conformer": "4", "shape": "C1-C2-C3-N4 -55°; C1-C2-C8-C9 32°; O12-C13-C14-N15 -58°; C13-C14-N15-C16 -179°; C14-N15-C16-N17 22°; C2 on C8 equatorial; C14 on C13 equatorial", "relative_energy_kj_per_mol": 24.4}
{"conformer": "5", "shape": "C1-C2-C3-N4 21°; C1-C2-C8-C9 -69°; O12-C13-C14-N15 61°; C13-C14-N15-C16 77°; C14-N15-C16-N17 14°; C2 on C8 equatorial; C14 on C13 equatorial", "relative_energy_kj_per_mol": 25.0}

## C[C@@H](c1nnn[nH]1)[C@H]1CCCO[C@H]1CNc1ncccn1

{"conformer": "1", "shape": "C1-C2-C3-N4 20°; C1-C2-C8-C9 52°; O12-C13-C14-N15 -56°; C13-C14-N15-C16 -79°; C14-N15-C16-N17 -9°; C2 on C8 equatorial; C14 on C13 axial; hydrogen bond N7-H···N17 1.83 Å", "relative_energy_kj_per_mol": 0.0}
{"conformer": "2", "shape": "C1-C2-C3-N4 66°; C1-C2-C8-C9 56°; O12-C13-C14-N15 -156°; C13-C14-N15-C16 -120°; C14-N15-C16-N17 164°; C2 on C8 equatorial; C14 on C13 axial; hydrogen bond N7-H···N17 1.98 Å", "relative_energy_kj_per_mol": 11.6}
{"conformer": "3", "shape": "C1-C2-C3-N4 39°; C1-C2-C8-C9 10°; O12-C13-C14-N15 39°; C13-C14-N15-C16 161°; C14-N15-C16-N17 -30°; C2 on C8 axial; C14 on C13 equatorial; hydrogen bond N7-H···N17 1.86 Å", "relative_energy_kj_per_mol": 21.2}
{"conformer": "4", "shape": "C1-C2-C3-N4 80°; C1-C2-C8-C9 43°; O12-C13-C14-N15 -65°; C13-C14-N15-C16 -75°; C14-N15-C16-N17 167°; C2 on C8 axial; C14 on C13 equatorial", "relative_energy_kj_per_mol": 22.7}
{"conformer": "5", "shape": "C1-C2-C3-N4 83°; C1-C2-C8-C9 40°; O12-C13-C14-N15 -61°; C13-C14-N15-C16 -171°; C14-N15-C16-N17 -165°; C2 on C8 axial; C14 on C13 equatorial", "relative_energy_kj_per_mol": 24.2}